**Isomers (computed, isolated molecules, 298.15 K)**

C10H18O2 (±0.9 kJ/mol)

| isomer | enthalpy above the lowest of these (kJ/mol) |
| --- | --- |
| C#CCC[C@H](O)[C@@H](O)C(C)(C)C | 0 |
| C#CCC[C@H](O)[C@H](O)C(C)(C)C | 2 |

C7H8F3NO2 (±1 kJ/mol)

| isomer | enthalpy above the lowest of these (kJ/mol) |
| --- | --- |
| CC(=O)N/C=C\C(=O)CC(F)(F)F | 0 |
| CC(=O)N/C=C/C(=O)CC(F)(F)F | 25 |

C9H12N2OSi (±2 kJ/mol)

| isomer | enthalpy above the lowest of these (kJ/mol) |
| --- | --- |
| Nc1ccc(/C=N/C(=O)C[SiH3])cc1 | 0 |
| C[Si](C)(C)c1noc2ccncc12 | 0 |
| N#C[C@](O)([SiH3])Cc1ccc(N)cc1 | 40 |

C6H8ClFO2 (±0.8 kJ/mol)

| isomer | enthalpy above the lowest of these (kJ/mol) |
| --- | --- |
| O=C(/C=C/[C@H](O)CF)CCl | 0 |
| O=C(/C=C\[C@H](O)CF)CCl | 4 |